Conformers of C=C[C@@H](S)O/C=C/C, calculated (isolated molecules, atoms numbered as in the SMILES, hydrogens last, from a machine-learned potential, ±0.1 kcal/mol):

conformer: shape, ΔE (kcal/mol)
1: C1-C2-C3-S4 -122°; C2-C3-S4-H13 43°; C2-C3-O5-C6 163°; C3-O5-C6-C7 2°, 0.00
2: C1-C2-C3-S4 108°; C2-C3-S4-H13 41°; C2-C3-O5-C6 164°; C3-O5-C6-C7 1°, 1.01
3: C1-C2-C3-S4 19°; C2-C3-S4-H13 49°; C2-C3-O5-C6 159°; C3-O5-C6-C7 1°, 1.31
4: C1-C2-C3-S4 111°; C2-C3-S4-H13 55°; C2-C3-O5-C6 168°; C3-O5-C6-C7 -166°, 1.62
5: C1-C2-C3-S4 108°; C2-C3-S4-H13 175°; C2-C3-O5-C6 167°; C3-O5-C6-C7 147°, 1.91